Computed enthalpies of isomers (isolated molecules, 298.15 K)

C13H13FS (±1 kJ/mol)

| isomer | enthalpy above the lowest of these (kJ/mol) |
| --- | --- |
| C=C/C=C\S[C@@H](C=C)c1ccc(F)cc1 | 0 |
| C=C/C=C/S[C@@H](C=C)c1ccc(F)cc1 | 0 |

C11H10BClS (±3 kJ/mol)

| isomer | enthalpy above the lowest of these (kJ/mol) |
| --- | --- |
| Clc1ccc(CBc2cccs2)cc1 | 0 |
| Clc1ccc(BCc2cccs2)cc1 | 28 |